## Heats of reaction (computed, isolated molecules, 298.15 K, ±0.6 kcal/mol)

reaction	type	reaction enthalpy (kcal/mol)	Gibbs energy of reaction (kcal/mol)
CON=CC1CCCC1 + chlorine, ClCl -> ClCON=CC1CCCC1 + hydrogen chloride, Cl	chlorination of a saturated carbon	-31.5	-30.5
CON=CC1CCCC1 + methane, C -> C=NOC + methylcyclopentane, CC1CCCC1	exchange of groups with methane	7.3	5.6